**Reaction energies, calculated (gas phase, 298.15 K, machine-learned potential, ±0.04 eV)**

reaction: type, heat of reaction (eV)
- CC(=O)CCC(=O)C(=O)CC(F)(F)F + C (methane) = CC(=O)CCC(C)=O + O=CCC(F)(F)F: exchange of groups with methane, 0.199
- CC(=O)CCC(=O)C(=O)CC(F)(F)F + [H][H] (hydrogen) = CC(O)CCC(=O)C(=O)CC(F)(F)F: hydrogenation of the C=O bond, -0.610
- CC(=O)CCC(=O)C(=O)CC(F)(F)F + CO (methanol) = COC(C)(O)CCC(=O)C(=O)CC(F)(F)F: addition of methanol to the carbonyl group, -0.331
- CC(=O)CCC(=O)C(=O)CC(F)(F)F + C (methane) = CC(=O)CCC(=O)C=O + CCC(F)(F)F: exchange of groups with methane, 0.270
- CC(=O)CCC(=O)C(=O)CC(F)(F)F + CO (methanol) = COC(O)(CC(F)(F)F)C(=O)CCC(C)=O: addition of methanol to the carbonyl group, -0.489
- CC(=O)CCC(=O)C(=O)CC(F)(F)F + ClCl (chlorine) = CC(=O)CCC(=O)C(=O)C(Cl)C(F)(F)F + Cl (hydrogen chloride): chlorination of a saturated carbon, -0.865
- CC(=O)CCC(=O)C(=O)CC(F)(F)F + [H][H] (hydrogen) = CC(=O)CCC(O)C(=O)CC(F)(F)F: hydrogenation of the C=O bond, -0.794
- CC(=O)CCC(=O)C(=O)CC(F)(F)F + ClCl (chlorine) = CC(=O)CC(Cl)C(=O)C(=O)CC(F)(F)F + Cl (hydrogen chloride): chlorination of a saturated carbon, -1.106